Computed reaction thermochemistry (isolated molecules, 298.15 K, machine-learned potential, ±3 kJ/mol)

reaction,type,ΔH (kJ/mol),ΔG (kJ/mol)
CC(=O)NC1(C)OCCO1 + C -> CC + CC1(NC=O)OCCO1,exchange of groups with methane,34.1,32.0
CC(=O)NC1(C)OCCO1 + O -> CC(=O)O + CC1(N)OCCO1,hydrolysis of the C(=O)-N bond,2.6,-2.2
CC(=O)OC1(C)OCCO1 + C -> CC + CC1(OC=O)OCCO1,exchange of groups with methane,41.6,40.6
CC(=O)OC1(C)OCCO1 + ClCl -> CC(=O)OC1(C)OCC(Cl)O1 + Cl,chlorination of a saturated carbon,-137.0,-132.9
CC(C)(C)C1(C)OCCO1 + ClCl -> CC(C)(C)C1(C)OCC(Cl)O1 + Cl,chlorination of a saturated carbon,-139.2,-136.3
CC(C)(C)C1(C)OCCO1 + ClCl -> CC(C)(CCl)C1(C)OCCO1 + Cl,chlorination of a saturated carbon,-117.1,-115.8
CC(C)C1(C)OCCO1 + C -> CC + CCC1(C)OCCO1,exchange of groups with methane,14.5,9.1
CC(C)C1(C)OCCO1 + C -> CC1(C)OCCO1 + CCC,exchange of groups with methane,15.3,6.7
CC1(B(O)O)OCCO1 + ClCl -> CC1(B(O)O)OCC(Cl)O1 + Cl,chlorination of a saturated carbon,-143.5,-139.4
CC1(B(O)O)OCCO1 + ClCl -> OB(O)C1(CCl)OCCO1 + Cl,chlorination of a saturated carbon,-115.9,-113.5
CC1(Br)OCCO1 + ClCl -> CC1(Br)OCC(Cl)O1 + Cl,chlorination of a saturated carbon,-126.8,-123.3
CC1(Br)OCCO1 + N -> CC1(N)OCCO1 + Br,exchange of bromine for amino,6.6,9.8